## Enthalpies of isomers of C8H10BNO3, calculated (gas phase, 298.15 K, from a machine-learned potential, ±0.02 eV)

isomer: enthalpy above the lowest of these (eV)
Cc1cc(C(N)=O)ccc1B(O)O: 0.000
CC(=O)Nc1ccccc1B(O)O: 0.152
Nc1ccc(C(=O)CB(O)O)cc1: 0.281
Nc1ccc(CC(=O)B(O)O)cc1: 0.883
CCc1ncc(B(O)O)cc1C=O: 0.905
NCc1ccc(C=O)c(B(O)O)c1: 0.998
Nc1ccc([C@H]2O[C@@H]2B(O)O)cc1: 1.703
OB(O)/C=C\OCc1ccncc1: 1.751
O/N=C(\CB(O)O)c1ccccc1: 1.968
O/N=C(\Cc1ccccc1)B(O)O: 2.139
O=N[C@H](CB(O)O)c1ccccc1: 2.924
COCBc1ccc([N+](=O)[O-])cc1: 7.589